Calculated geometry (isolated molecules, Å, at the energy minimum):

**CN(C)[C@]1(C(C)(C)C)CCC[C@H]2OC[C@@H](NO)C[C@H]21, C15H30N2O2**

Rotational constants (GHz): 0.588, 0.279, 0.237

49
CN(C)[C@]1(C(C)(C)C)CCC[C@H]2OC[C@@H](NO)C[C@H]21 C15H30N2O2
O -2.897 -0.982 -0.501
H -2.324 0.433 0.780
O -1.592 -4.175 -2.944
H -3.058 1.581 -1.233
H -2.040 -4.089 -3.787
H 1.037 2.570 -0.331
H -2.616 -1.055 -2.567
H 0.687 1.359 -1.524
H 2.241 -0.401 -1.456
C -2.578 -1.696 -1.679
H 0.443 0.199 3.516
C -2.034 1.209 -1.183
C 1.905 0.154 0.663
H 3.037 -1.495 1.461
C 0.340 1.767 -0.575
H 2.897 1.165 -0.999
H 1.573 -2.024 0.649
H -0.744 -0.695 2.555
H 1.480 -1.293 2.247
C -0.156 -1.243 -1.283
C -0.432 0.299 2.858
N -0.852 -2.943 -2.853
H 0.112 -3.258 -2.787
H -1.045 3.087 -1.554
C -1.979 0.063 -0.183
H -1.238 0.723 3.463
H -1.429 2.794 0.133
C -0.552 -0.488 -0.009
C 0.407 0.647 0.481
H -1.773 0.858 -2.183
H 3.716 0.810 1.620
C 2.663 1.097 1.604
C 2.712 0.151 -0.647
H -3.339 -2.467 -1.780
H 3.683 -0.309 -0.457
H 0.811 -1.728 -1.170
C 1.988 -1.246 1.287
H -1.200 -3.054 -0.772
H 2.610 2.134 1.273
H -0.840 2.894 2.690
H 2.291 1.040 2.624
H -0.614 -1.247 0.772
N -0.206 1.170 1.726
H 0.869 2.554 2.950
C -1.069 2.318 -0.779
C -1.197 -2.315 -1.582
H 0.319 3.191 1.403
H -0.083 -0.577 -2.145
C 0.063 2.511 2.207

**CN(C)[C@]1(C(C)(C)C)CCC[C@H]2OC[C@@H](NO)C[C@@H]21, C15H30N2O2**

Rotational constants (GHz): 0.506, 0.343, 0.268

49
CN(C)[C@]1(C(C)(C)C)CCC[C@H]2OC[C@@H](NO)C[C@@H]21 C15H30N2O2
H -0.075 0.441 -2.257
H 1.287 1.167 3.070
C 0.749 -1.991 0.053
H -2.558 0.320 -3.425
C -0.979 2.575 1.564
H -1.819 0.940 -1.330
C 0.171 0.402 0.723
H 1.054 3.081 -0.016
H -1.748 2.101 2.171
H -2.338 -2.147 -3.130
H 2.960 1.040 2.550
H -1.381 3.529 1.217
C 2.607 0.763 0.050
H 1.141 -1.364 2.735
H -0.391 3.445 -0.948
C -1.944 1.427 -0.367
H 1.793 -1.754 0.259
C -0.453 -1.629 -2.622
H 2.380 0.198 -0.843
H -1.563 -0.396 1.722
H -1.060 -0.943 -0.322
C -0.610 1.727 0.334
H 2.001 2.433 2.059
C 0.272 -0.512 -1.870
H -2.472 2.369 -0.529
H 1.330 -0.595 -2.111
C 0.121 -2.586 1.297
H -0.124 2.793 2.198
O 0.804 -2.943 -1.017
C 1.960 1.349 2.238
H 3.558 0.392 0.442
H -0.906 -2.890 1.068
C 0.008 -0.713 -0.371
O -2.014 -0.364 -3.822
N -1.877 -1.321 -2.756
H -0.004 -1.750 -3.612
H 0.669 -3.481 1.595
H -0.268 -3.797 -2.485
H -2.588 0.794 0.243
C -0.351 -2.937 -1.823
H -0.432 -1.928 3.276
H -1.256 -3.063 -1.216
N 1.595 0.580 1.068
C -0.511 -0.230 1.966
C 0.116 -1.547 2.412
C 0.233 2.632 -0.572
H -0.507 0.463 2.802
H 2.764 1.810 -0.240
H 0.654 2.111 -1.428

**CN(C)[C@]1(C(C)(C)C)COC[C@H](CNc2ccncc2C#N)C1, C18H28N4O**

Rotational constants (GHz): 0.548, 0.128, 0.119

51
CN(C)[C@]1(C(C)(C)C)COC[C@H](CNc2ccncc2C#N)C1 C18H28N4O
C -3.834 2.254 3.650
H 2.313 1.018 -0.178
H -0.976 -1.963 -1.970
N -4.703 2.809 3.119
C -0.676 1.078 1.078
C 0.180 1.683 -2.662
H 0.874 -3.341 -1.613
H -3.481 1.557 6.202
C -2.717 1.563 4.206
C 0.565 -0.539 -1.495
H 0.312 1.311 1.481
C -2.659 1.259 5.564
H 0.265 0.180 3.400
H -0.864 -0.966 1.653
H 2.697 -1.407 -4.139
C 1.217 -2.834 -2.516
N -1.649 0.617 6.143
H 0.425 -2.886 -3.262
H 2.831 -2.045 -0.512
H 3.704 -2.048 -2.035
H 2.065 -3.398 -2.905
N 0.731 0.922 -1.557
H 0.468 -2.031 0.052
C 1.956 1.518 -1.074
C -0.765 -0.409 0.716
C 0.482 -0.940 -0.007
H -2.211 -1.767 -0.132
H 0.179 -0.258 5.803
C 2.974 -1.497 -1.442
H 2.776 1.522 -1.807
H 1.110 -0.654 -4.225
C -1.656 1.184 3.352
H -0.858 1.421 -2.839
C -2.012 -0.688 -0.109
C 1.998 -0.762 -3.603
N -1.690 1.477 2.034
H -0.804 1.680 0.184
H 0.738 1.595 -3.603
C -0.591 0.508 3.970
H -2.884 -0.190 0.313
H 1.374 -0.620 0.532
C -0.814 -0.889 -2.080
H 3.410 -0.530 -1.208
H -2.493 1.978 1.695
H 1.755 2.559 -0.812
H -0.879 -0.646 -3.139
H 0.199 2.736 -2.376
C 1.670 -1.389 -2.246
C -0.644 0.263 5.330
O -1.871 -0.209 -1.434
H 2.462 0.216 -3.498